One bond to hydrogen stretched or pressed, calculated positions (Å) and forces (eV/Å, ±0.009). Atoms in the order of the SMILES, hydrogens last

molecule	bond	relaxed length (Å)	length (Å)	force on H, away from its neighbour (eV/Å)	energy above the relaxed shape (eV)
CO[C@H](CO)CC1CCC1	C1–H11	1.10	1.21	-2.53	0.15

## CO[C@H](CO)CC1CCC1

{"atoms": ["C", "O", "C", "C", "O", "C", "C", "C", "C", "C", "H", "H", "H", "H", "H", "H", "H", "H", "H", "H", "H", "H", "H", "H", "H", "H"],
 "positions": [[0.82, -2.98, -0.07], [0.01, -2.36, 0.9], [0.12, -0.93, 0.9], [-0.26, -0.51, 2.3], [0.58, -1.11, 3.27], [-0.78, -0.31, -0.16], [-0.5, 1.17, -0.37], [-1.19, 1.88, -1.56], [0.11, 2.68, -1.78], [0.86, 1.58, -0.99], [1.99, -2.75, 0.14], [0.65, -4.05, 0.0], [0.58, -2.64, -1.08], [1.17, -0.66, 0.72], [-0.15, 0.57, 2.42], [-1.31, -0.77, 2.48], [0.58, -2.05, 3.06], [-0.62, -0.83, -1.11], [-1.82, -0.47, 0.12], [-0.68, 1.74, 0.54], [-2.1, 2.44, -1.35], [-1.37, 1.19, -2.37], [0.43, 2.87, -2.8], [0.1, 3.62, -1.23], [1.23, 0.8, -1.65], [1.66, 1.89, -0.31]],
 "forces": [[2.09, 0.51, 0.5], [0.16, -0.07, -0.12], [0.01, 0.04, -0.02], [-0.02, -0.04, 0.02], [-0.01, -0.02, -0.01], [0.0, -0.01, 0.0], [0.01, 0.02, -0.01], [0.01, 0.02, 0.02], [0.02, -0.04, 0.02], [-0.02, 0.01, -0.02], [-2.44, -0.49, -0.48], [0.09, 0.01, 0.04], [0.11, 0.03, 0.05], [-0.01, -0.02, 0.01], [0.0, 0.02, 0.0], [0.02, 0.01, 0.0], [0.01, 0.02, 0.01], [0.0, 0.0, 0.0], [-0.01, 0.0, 0.0], [0.0, 0.0, 0.01], [-0.01, -0.01, -0.01], [0.0, -0.01, -0.01], [0.0, 0.0, -0.01], [0.0, 0.02, 0.0], [0.0, 0.0, 0.0], [0.01, 0.0, 0.01]]}